Geometry of OC[C@@H]1CC[C@H]1C(F)F, C6H10F2O (calculated, isolated molecules, Å, at the energy minimum)

Rotational constants (GHz): 1.803, 1.572, 0.975

19
OC[C@@H]1CC[C@H]1C(F)F C6H10F2O
H -0.25 2.75 0.01
F -1.63 -1.85 0.73
C 1.30 0.52 1.02
C 0.17 -0.74 -0.30
H 0.79 -1.51 1.64
H 2.07 0.98 0.41
C -0.96 -1.69 -0.44
H -0.67 -2.68 -0.79
C 1.23 -1.00 0.79
H 1.40 0.88 2.05
C -0.34 1.83 -0.55
H -1.83 0.96 -1.44
H 2.14 -1.52 0.49
H 0.64 -0.61 -1.28
C -0.09 0.65 0.35
F -1.87 -1.20 -1.35
H 0.42 1.84 -1.34
O -1.65 1.83 -1.10
H -0.88 0.57 1.10